Torsional energies (calculated, gas phase, the rest relaxed at each angle, atoms numbered as in the SMILES, hydrogens last, ±0.1 kcal/mol):

O=C1C[C@@H](c2ccc(Cl)cc2)CO1:

C3-C4-C5-C6 angle (degrees): torsional energy (kcal/mol)
0: 0.7
60: 0.0
120: 1.3
180: 0.7
240: 0.0
300: 1.3

BCC:

H4-B1-C2-C3 angle (degrees): torsional energy (kcal/mol)
0: 0.0
60: 1.2
120: 1.1
180: 0.0
240: 1.1
300: 1.2